## Reaction energies, computed (gas phase, 298.15 K, machine-learned potential, ±2 kJ/mol)

| reaction | type | reaction enthalpy (kJ/mol) |
| --- | --- | --- |
| NCCCCC(N)=O + C ⇌ CC(N)=O + CCCCN | exchange of groups with methane | 17 |
| NCCCCC(N)=O + ClCl ⇌ NCC(Cl)CCC(N)=O + Cl | chlorination of a saturated carbon | -139 |
| NCCCCC1CC1 + [H][H] ⇌ CCCCCCCN | opening of the three-membered ring with hydrogen | -151 |
| NCCCCC1CC1 + ClCl ⇌ NCCCCC1(Cl)CC1 + Cl | chlorination of a saturated carbon | -128 |
| NCCCCC1CCC1 + ClCl ⇌ NC(Cl)CCCC1CCC1 + Cl | chlorination of a saturated carbon | -155 |
| NCCCCC1CCC1 + ClCl ⇌ NCCCC(Cl)C1CCC1 + Cl | chlorination of a saturated carbon | -138 |
| NCCCCCCl + O ⇌ NCCCCCO + Cl | exchange of chlorine for hydroxyl | 21 |
| NCCCCCCl + ClCl ⇌ NCC(Cl)CCCCl + Cl | chlorination of a saturated carbon | -134 |
| NCCCCCN + ClCl ⇌ NCCC(Cl)CCN + Cl | chlorination of a saturated carbon | -138 |
| NCCCCCN + C ⇌ CCCCN + CCN | exchange of groups with methane | 11 |
| NCCCCF + ClCl ⇌ NCC(Cl)CCF + Cl | chlorination of a saturated carbon | -137 |
| NCCCCF + C ⇌ CCCCN + CF | exchange of groups with methane | 26 |